**Enthalpies of isomers, calculated (gas phase, 298.15 K)**

C10H17N (±0.9 kJ/mol)

isomer                         ΔH relative to the lowest isomer listed (kJ/mol)
C=CC/C=C\[C@@H]1C[C@@H]1N(C)C  5.0
C=CC/C=C/[C@@H]1C[C@H]1N(C)C   4.7
C=CC/C=C\[C@@H]1C[C@H]1N(C)C   1.4
C=CC/C=C/[C@@H]1C[C@@H]1N(C)C  0.0

C5H11NO2S (±1.7 kJ/mol)

isomer                   ΔH relative to the lowest isomer listed (kJ/mol)
CS[C@@](N)(O)C[C@H]1CO1  88.5
CSCC(=O)[C@@H](O)CN      0.0

C9H16 (±0.8 kJ/mol)

isomer                   ΔH relative to the lowest isomer listed (kJ/mol)
C1CC[C@@H]2CC[C@H]2CC1   4.4
C1CC[C@@H]2CC[C@@H]2CC1  0.0

C7H12O2 (±1.7 kJ/mol)

isomer           ΔH relative to the lowest isomer listed (kJ/mol)
CC(=O)C1CCOCC1   0.0
CC(=O)COCC1CC1   114.7
C=C(C)COCC(C)=O  77.2

C11H9F3O3 (±1.1 kJ/mol)

isomer                         ΔH relative to the lowest isomer listed (kJ/mol)
O=C(/C=C/Oc1ccccc1)OCC(F)(F)F  0.0
O=C(/C=C\Oc1ccccc1)OCC(F)(F)F  13.5

C12H12FN4OP (±1.2 kJ/mol)

isomer                            ΔH relative to the lowest isomer listed (kJ/mol)
CP(C)c1cc(F)ccc1/C=N\c1cnc(O)nn1  21.1
CP(C)c1cc(F)ccc1/C=N/c1cnc(O)nn1  0.0

C16H29ClN4O3 (±1.4 kJ/mol)

isomer                                                               ΔH relative to the lowest isomer listed (kJ/mol)
COC(=O)[C@@H]1NCC[C@@H](Cl)[C@H](CCC[C@H]2CO[C@@H]3NCNC[C@H]23)N1    0.0
COC(=O)[C@@H]1NCC[C@@H](Cl)[C@H](CCC[C@@H]2CO[C@@H]3NCNC[C@@H]23)N1  13.3
COC(=O)[C@@H]1NCC[C@H](Cl)[C@H](CCC[C@@H]2CO[C@@H]3NCNC[C@@H]23)N1   15.9
COC(=O)[C@@H]1NCC[C@H](Cl)[C@@H](CCC[C@@H]2CO[C@H]3NCNC[C@H]23)N1    27.6

C13H18ClN3O2S2 (±1.3 kJ/mol)

isomer                                           ΔH relative to the lowest isomer listed (kJ/mol)
NC(=O)[C@@]12CCOC[C@@H]1C[C@H](SCc1nsnc1Cl)CC2   7.8
NC(=O)[C@@]12CCOC[C@@H]1C[C@@H](SCc1nsnc1Cl)CC2  3.3
NC(=O)[C@@]12CCOC[C@H]1C[C@@H](SCc1nsnc1Cl)CC2   0.0
NC(=O)[C@@]12CCOC[C@H]1C[C@H](SCc1nsnc1Cl)CC2    13.6